# Electron affinities of radicals (computed, gas phase, 298.15 K, machine-learned potential, ±0.5 kcal/mol)

radical	anion	electron affinity (kcal/mol)
N#C[C]1CCCC1C(N)=O	N#C[C-]1CCCC1C(N)=O	38.2
N#C[C]1CCCC1C=O	N#C[C-]1CCCC1C=O	39.4
N#CC1CCC[C]1C(N)=O	N#CC1CCC[C-]1C(N)=O	43.4
N#CC1CCC[C]1C(=O)O	N#CC1CCC[C-]1C(=O)O	48.7
N#C[C]1CCCC1C(=O)O	N#C[C-]1CCCC1C(=O)O	49.6
N#CC1CCC[C]1C=O	N#CC1CCC[C-]1C=O	49.6
FC1CCCC1[S]	FC1CCCC1[S-]	55.7
N#CC1CCCC1C([NH])=O	N#CC1CCCC1C([NH-])=O	77.9
N#CC1CCCC1C([O])=O	N#CC1CCCC1C(=O)[O-]	91.1